Distorted molecules: computed positions (pm) and forces (nN, ±0.014); atoms in the order of the SMILES, hydrogens last

C#CCOC(=S)CCN

Energy above the relaxed shape: 1546 zJ

atom x y z Fx Fy Fz
C1 -257.3 -53.1 160.8 -57.487 40.003 17.710
C2 -178.9 -107.6 135.6 59.138 -41.247 -18.833
C3 -50.1 -202.0 91.9 -3.280 5.091 2.736
O4 25.4 -134.4 -12.1 1.322 0.951 2.553
C5 114.0 -32.1 31.5 -2.925 0.185 1.060
S6 145.1 1.0 192.8 -0.196 -0.533 -3.291
C7 151.7 59.1 -97.4 22.017 -34.148 6.508
C8 76.3 152.0 -117.1 -15.532 22.924 -12.499
N9 -77.8 147.2 -132.6 7.561 6.719 2.968
H10 -348.9 10.2 182.5 3.199 -2.191 -0.496
H11 7.0 -225.3 183.0 0.152 1.006 -0.749
H12 -89.5 -294.7 60.7 -0.496 -1.177 -1.941
H13 281.1 63.2 -60.9 -6.031 1.661 -2.481
H14 158.2 -44.7 -166.7 -0.372 4.796 0.911
H15 103.6 208.8 -39.8 -0.449 5.891 5.049
H16 124.4 216.9 -212.1 -2.569 -2.156 3.258
H17 -110.1 123.0 -44.9 -1.861 -1.448 3.069
H18 -93.5 82.6 -196.2 -2.190 -6.326 -5.527

N#Cc1ccc(-c2ccc(B(O)O)s2)cc1

Energy above the relaxed shape: 84 zJ

atom x y z Fx Fy Fz
N1 -132.4 -234.9 592.0 0.818 0.962 -2.900
C2 -108.9 -192.9 484.6 -1.431 -0.758 3.075
C3 -88.8 -134.3 355.6 0.073 -0.454 0.015
C4 -192.5 -77.0 282.8 -0.231 0.687 -0.079
C5 -165.9 -23.2 157.1 -1.190 -0.741 0.906
C6 -39.3 -31.6 104.5 3.465 1.032 -2.109
C7 -10.5 25.5 -29.9 -1.696 0.411 0.426
C8 -85.6 121.6 -96.4 -2.694 1.599 1.555
C9 -35.4 154.6 -224.5 1.854 -3.204 3.153
C10 78.8 80.9 -252.1 -0.105 1.394 -3.305
B11 162.7 89.3 -385.9 -1.813 2.034 1.201
O12 274.1 15.5 -395.5 -1.867 -1.350 3.959
O13 119.2 183.8 -477.4 1.209 -1.224 -0.713
S14 119.1 -24.5 -129.2 0.545 -1.026 1.403
C15 69.5 -86.1 177.0 -4.415 -0.347 1.219
C16 38.6 -140.4 301.4 3.022 -0.726 -0.196
H17 -291.9 -70.7 324.4 -0.029 -0.142 0.057
H18 -246.3 18.4 97.9 0.080 -0.007 0.138
H19 -178.6 173.7 -49.5 2.990 -1.755 -1.425
H20 -77.6 223.2 -288.2 -1.225 2.277 -2.183
H21 322.9 22.4 -471.5 2.846 0.410 -4.378
H22 173.0 183.4 -558.7 -0.801 0.226 0.985
H23 165.7 -91.9 134.8 1.594 -0.011 -0.531
H24 119.1 -192.4 356.4 -0.997 0.714 -0.274

COCCN(C)/C=C\OC(F)(F)F

Energy above the relaxed shape: 62 zJ

atom x y z Fx Fy Fz
C1 254.8 -214.8 -82.4 0.535 5.505 2.832
O2 186.1 -88.0 -108.9 -1.341 -2.177 -0.072
C3 44.2 -105.1 -85.2 1.156 -0.906 0.689
C4 -28.2 24.6 -112.3 3.227 1.233 -0.920
N5 11.2 132.5 -23.1 0.494 1.087 1.213
C6 131.3 209.7 -58.7 -0.329 -0.943 -0.259
C7 -22.1 133.2 111.4 1.351 0.307 -2.328
C8 -106.7 59.1 180.0 -2.928 -2.784 1.533
O9 -182.2 -51.4 121.0 1.621 1.646 2.043
C10 -315.3 -31.7 121.4 1.807 0.145 -1.043
F11 -344.5 67.8 39.3 -1.095 1.190 -0.425
F12 -368.2 -4.0 239.8 0.029 -0.229 0.156
F13 -368.0 -141.2 72.2 -1.098 -0.949 0.158
H14 244.6 -236.5 25.7 0.125 -0.225 -0.823
H15 357.5 -188.6 -104.9 0.287 -0.770 -0.049
H16 217.9 -291.9 -140.3 -1.214 -2.531 -2.076
H17 2.0 -185.1 -150.5 0.514 0.612 0.582
H18 32.9 -135.6 21.8 -0.317 0.248 -1.214
H19 -131.7 10.6 -106.1 -2.303 -0.423 0.038
H20 -2.0 60.3 -214.7 -0.436 -0.612 1.003
H21 135.8 298.6 2.5 -0.172 0.396 0.165
H22 122.1 239.7 -163.6 0.244 -0.101 0.323
H23 224.8 153.4 -43.9 -0.539 0.090 -0.285
H24 30.7 206.3 170.5 0.095 0.223 -0.015
H25 -124.9 70.7 287.8 0.288 -0.034 -1.224

Nc1ccc(CN(C=O)CCl)cc1

Energy above the relaxed shape: 669 zJ

atom x y z Fx Fy Fz
N1 -184.3 -262.1 -251.7 6.301 -1.285 3.783
C2 -90.2 -160.4 -189.0 -3.776 -9.884 -3.564
C3 17.0 -217.7 -128.1 3.887 8.793 4.057
C4 93.7 -115.6 -51.0 -7.049 1.940 -4.073
C5 48.9 23.3 -41.6 -1.087 -10.684 -2.771
C6 118.7 111.4 39.0 -4.084 11.594 0.382
N7 48.6 144.1 162.3 -3.151 4.044 5.421
C8 26.2 281.4 203.5 3.114 0.846 -8.963
O9 51.1 382.7 129.9 -1.295 -5.695 4.523
C10 18.8 44.1 265.7 10.099 2.523 -7.437
Cl11 193.9 -6.2 338.6 -1.741 0.244 -0.136
C12 -73.3 49.8 -102.8 8.580 1.167 4.811
C13 -128.6 -31.5 -181.7 -11.048 -4.351 -6.838
H14 -125.7 -347.9 -279.4 -2.377 3.075 0.518
H15 -232.3 -225.3 -326.4 -1.818 1.315 -3.409
H16 59.9 -312.4 -129.4 -0.141 -2.588 -0.595
H17 176.6 -146.9 -3.7 4.684 -1.276 2.643
H18 124.4 224.0 -8.7 0.123 -4.228 1.361
H19 209.7 86.4 65.5 7.571 -2.536 1.466
H20 -23.8 281.9 294.7 -1.224 0.789 2.927
H21 1.8 -38.0 208.9 -2.246 -4.657 -1.019
H22 -30.1 73.7 345.9 -4.238 2.045 5.163
H23 -97.4 142.7 -107.9 -3.211 9.424 0.504
H24 -235.4 -7.0 -228.7 4.129 -0.614 1.244

CO[C@](O)(CC1CCC1)c1cccs1

Energy above the relaxed shape: 905 zJ

atom x y z Fx Fy Fz
C1 -324.3 117.7 65.8 -1.197 1.918 -1.551
O2 -219.4 29.3 114.7 -4.212 1.910 1.615
C3 -111.1 8.7 37.0 -0.751 4.508 -5.298
O4 -167.6 -34.4 -99.5 2.705 -1.460 3.732
C5 -24.5 -79.3 122.7 -2.069 -13.498 -25.875
C6 103.4 -126.1 40.3 4.746 9.195 -2.043
C7 220.1 -214.9 98.0 -6.265 -0.339 -0.874
C8 243.1 -261.5 -45.1 -4.683 -4.519 3.871
C9 109.1 -205.7 -97.3 -0.458 -2.456 5.939
C10 -44.7 143.3 -9.0 -3.059 -5.937 12.411
C11 -36.0 180.8 -126.7 5.986 7.290 -14.491
C12 43.4 318.3 -138.5 -6.138 -9.205 10.144
C13 64.0 358.7 -12.3 0.973 3.410 1.423
S14 4.6 258.5 115.4 0.092 -0.815 -1.807
H15 -406.7 119.3 139.6 1.454 -0.204 0.187
H16 -287.9 230.4 52.8 -0.899 -4.097 0.103
H17 -380.7 79.4 -28.9 2.720 1.028 2.165
H18 -193.2 -125.3 -81.5 -0.347 -0.315 -0.424
H19 -7.4 -39.0 197.7 4.476 9.820 20.146
H20 -82.7 -170.0 118.3 -0.637 -0.811 2.289
H21 161.2 -17.3 -0.7 -2.243 -4.102 2.534
H22 282.5 -176.4 173.0 2.521 1.534 0.279
H23 167.1 -291.4 152.7 -0.292 -1.324 0.160
H24 271.3 -365.7 -50.1 -1.221 -1.137 -0.352
H25 322.6 -222.9 -82.9 7.587 5.387 -4.369
H26 110.6 -166.3 -195.2 -0.771 1.383 -1.060
H27 28.0 -274.4 -74.0 -0.057 -1.291 -1.827
H28 -44.9 123.9 -223.1 -0.746 0.707 2.427
H29 72.5 358.7 -219.7 2.910 4.557 -8.760
H30 105.9 455.2 21.5 -0.125 -1.138 -0.694

C#C[C@H]1CC[C@@H](CCl)C1=O

Energy above the relaxed shape: 160 zJ

atom x y z Fx Fy Fz
C1 212.5 -147.3 -174.7 0.038 0.015 -0.014
C2 99.2 -139.9 -134.1 -0.011 0.042 -0.040
C3 -36.3 -126.5 -81.3 0.286 -0.376 0.083
C4 -40.7 -148.2 70.8 3.570 -4.428 1.688
C5 2.7 -13.0 128.3 0.330 -0.288 0.168
C6 -69.7 88.7 40.4 -0.056 -0.086 -0.128
C7 -6.3 225.2 27.8 0.067 -0.010 0.015
Cl8 -8.8 311.3 184.3 0.001 0.006 0.009
C9 -79.1 20.8 -96.3 -0.052 0.102 0.074
O10 -114.9 73.4 -198.3 0.030 -0.070 0.039
H11 311.7 -155.0 -211.8 -0.040 -0.005 0.013
H12 -104.4 -190.2 -137.4 -0.003 -0.027 0.023
H13 -143.4 -170.2 100.4 0.242 -0.356 0.156
H14 41.5 -255.3 112.1 -4.294 5.471 -2.114
H15 -21.1 -2.0 233.6 -0.010 -0.020 0.013
H16 110.6 -1.1 116.7 -0.025 0.024 -0.003
H17 -172.8 100.8 75.1 -0.043 0.011 0.007
H18 -59.8 286.5 -44.0 -0.002 -0.010 0.011
H19 98.0 217.2 -2.0 -0.029 0.004 0.001

NC[C@H](CC(N)=O)B(O)O

Energy above the relaxed shape: 1164 zJ

atom x y z Fx Fy Fz
N1 -126.1 157.3 74.4 -1.195 -5.688 8.347
C2 -121.8 62.4 -38.5 -20.120 1.054 4.656
C3 -6.9 28.3 -84.9 21.416 -5.392 -3.849
C4 77.1 -75.5 6.1 -6.045 3.070 7.987
C5 -14.3 -207.8 44.9 3.446 7.528 -17.934
N6 27.4 -269.9 140.9 -6.617 -14.744 6.094
O7 -62.9 -256.7 -57.8 -3.064 -0.329 1.905
B8 114.2 148.8 -108.7 -22.405 1.912 19.415
O9 185.6 139.8 -199.3 21.148 2.838 -16.138
O10 83.0 262.1 -32.5 2.665 0.740 -0.600
H11 -224.5 188.5 100.9 2.468 -1.234 -1.499
H12 -107.3 77.0 167.6 -0.721 5.537 -4.768
H13 -182.5 111.7 -110.1 -0.454 1.225 -2.037
H14 -204.6 -38.0 -29.9 3.675 3.596 0.876
H15 -5.0 -24.6 -177.7 -1.147 -0.454 -1.212
H16 90.0 -31.2 118.4 -0.240 -0.219 -3.584
H17 179.1 -89.1 -17.9 1.236 -1.610 -1.530
H18 -16.1 -368.3 156.8 2.120 3.806 -0.559
H19 90.1 -240.9 198.5 7.085 3.816 7.088
H20 263.8 214.4 -187.7 -4.454 -4.015 -1.487
H21 5.3 260.9 29.4 1.207 -1.438 -1.169

C#CCC/C(=N/CP(C)C)OC

Energy above the relaxed shape: 24 zJ

atom x y z Fx Fy Fz
C1 -62.9 253.8 -194.0 -0.020 0.131 0.018
C2 -44.1 136.3 -212.9 0.016 -0.133 -0.024
C3 -22.5 -6.6 -234.6 -0.011 0.004 0.006
C4 -116.2 -96.1 -152.2 -0.014 0.040 -0.011
C5 -88.3 -85.6 -4.4 0.023 -0.005 -0.006
N6 10.2 -149.9 43.0 -0.037 0.063 -0.113
C7 41.6 -137.9 183.9 -1.587 5.073 -1.782
P8 184.6 -26.2 222.2 -0.017 0.095 -0.009
C9 308.5 -91.4 103.5 0.040 -0.038 0.020
C10 134.7 125.8 132.5 0.011 0.008 0.030
O11 -164.6 -5.5 74.8 -0.053 0.041 -0.011
C12 -286.3 48.9 24.9 0.025 -0.039 0.033
H13 -78.1 357.5 -177.3 0.001 -0.001 -0.001
H14 80.4 -31.8 -209.0 0.016 -0.009 0.002
H15 -36.0 -28.6 -340.6 -0.003 -0.005 0.002
H16 -219.7 -73.4 -176.4 -0.002 -0.002 -0.006
H17 -96.9 -199.3 -180.2 0.008 -0.033 -0.004
H18 -42.8 -103.7 244.2 -0.011 0.108 -0.034
H19 69.1 -228.5 217.3 1.635 -5.340 1.947
H20 395.6 -26.0 104.1 -0.002 -0.006 0.001
H21 268.5 -97.8 2.4 -0.018 0.002 -0.019
H22 340.6 -190.6 135.2 -0.005 0.034 -0.017
H23 217.2 196.8 136.3 -0.003 0.008 -0.001
H24 109.6 106.6 28.2 -0.006 -0.012 -0.001
H25 48.5 170.8 181.7 0.004 -0.002 -0.004
H26 -356.3 -30.1 -2.5 0.002 0.006 -0.003
H27 -328.1 106.1 107.1 0.003 -0.001 0.004
H28 -268.8 114.8 -59.8 0.006 0.014 -0.018